# Conformers (calculated, gas phase, atoms numbered as in the SMILES, hydrogens last, ±0.4 kJ/mol)

## CN(C)COC(=O)NCF

{"conformer": "1", "shape": "C1-N2-C4-O5 -66°; N2-C4-O5-C6 -178°; C4-O5-C6-O7 -1°; O5-C6-N8-C9 168°; C6-N8-C9-F10 -84°", "relative_energy_kj_per_mol": 0.00}
{"conformer": "2", "shape": "C1-N2-C4-O5 -69°; N2-C4-O5-C6 100°; C4-O5-C6-O7 2°; O5-C6-N8-C9 -15°; C6-N8-C9-F10 -78°", "relative_energy_kj_per_mol": 0.95}
{"conformer": "3", "shape": "C1-N2-C4-O5 -65°; N2-C4-O5-C6 179°; C4-O5-C6-O7 1°; O5-C6-N8-C9 15°; C6-N8-C9-F10 77°", "relative_energy_kj_per_mol": 3.00}
{"conformer": "4", "shape": "C1-N2-C4-O5 167°; N2-C4-O5-C6 180°; C4-O5-C6-O7 2°; O5-C6-N8-C9 14°; C6-N8-C9-F10 77°", "relative_energy_kj_per_mol": 15.51}

## O=C(O)CCC(=S)OC(F)(F)F

{"conformer": "1", "shape": "O1-C2-O3-H13 0°; O1-C2-C4-C5 16°; C2-C4-C5-C6 71°; C4-C5-C6-S7 5°; C5-C6-O8-C9 -179°", "relative_energy_kj_per_mol": 0.00}
{"conformer": "2", "shape": "O1-C2-O3-H13 0°; O1-C2-C4-C5 5°; C2-C4-C5-C6 -178°; C4-C5-C6-S7 -109°; C5-C6-O8-C9 -177°", "relative_energy_kj_per_mol": 5.62}
{"conformer": "3", "shape": "O1-C2-O3-H13 0°; O1-C2-C4-C5 1°; C2-C4-C5-C6 -59°; C4-C5-C6-S7 150°; C5-C6-O8-C9 -179°", "relative_energy_kj_per_mol": 7.20}
{"conformer": "4", "shape": "O1-C2-O3-H13 -2°; O1-C2-C4-C5 107°; C2-C4-C5-C6 -60°; C4-C5-C6-S7 113°; C5-C6-O8-C9 177°", "relative_energy_kj_per_mol": 10.88}
{"conformer": "5", "shape": "O1-C2-O3-H13 2°; O1-C2-C4-C5 -84°; C2-C4-C5-C6 -63°; C4-C5-C6-S7 116°; C5-C6-O8-C9 177°", "relative_energy_kj_per_mol": 10.92}

## CC(=O)Nc1c[nH]c(OC(C)=O)n1

{"conformer": "1", "shape": "C1-C2-N4-C5 -179°; C2-N4-C5-C6 -1°; N7-C8-O9-C10 -1°; C8-O9-C10-C11 180°; hydrogen bond N7-H···O12 2.05 Å", "relative_energy_kj_per_mol": 0.00}
{"conformer": "2", "shape": "C1-C2-N4-C5 178°; C2-N4-C5-C6 2°; N7-C8-O9-C10 91°; C8-O9-C10-C11 172°", "relative_energy_kj_per_mol": 10.52}
{"conformer": "3", "shape": "C1-C2-N4-C5 0°; C2-N4-C5-C6 1°; N7-C8-O9-C10 -1°; C8-O9-C10-C11 180°; hydrogen bond N7-H···O12 2.03 Å", "relative_energy_kj_per_mol": 17.41}
{"conformer": "4", "shape": "C1-C2-N4-C5 179°; C2-N4-C5-C6 0°; N7-C8-O9-C10 123°; C8-O9-C10-C11 -8°", "relative_energy_kj_per_mol": 19.04}
{"conformer": "5", "shape": "C1-C2-N4-C5 -1°; C2-N4-C5-C6 -180°; N7-C8-O9-C10 0°; C8-O9-C10-C11 -180°; hydrogen bond N7-H···O12 2.03 Å", "relative_energy_kj_per_mol": 22.62}

## C=CC[C@@H]1CCC=C1C1CC1

{"conformer": "1", "shape": "C1-C2-C3-C4 -121°; C2-C3-C4-C5 55°; C7-C8-C9-C10 -11°", "relative_energy_kj_per_mol": 0.00}
{"conformer": "2", "shape": "C1-C2-C3-C4 118°; C2-C3-C4-C5 -63°; C7-C8-C9-C10 -18°", "relative_energy_kj_per_mol": 0.32}
{"conformer": "3", "shape": "C1-C2-C3-C4 119°; C2-C3-C4-C5 -63°; C7-C8-C9-C10 22°", "relative_energy_kj_per_mol": 0.54}
{"conformer": "4", "shape": "C1-C2-C3-C4 128°; C2-C3-C4-C5 56°; C7-C8-C9-C10 -80°", "relative_energy_kj_per_mol": 1.89}
{"conformer": "5", "shape": "C1-C2-C3-C4 -119°; C2-C3-C4-C5 -72°; C7-C8-C9-C10 -9°", "relative_energy_kj_per_mol": 2.51}

## CN(C)[C@@H]1C(=O)NC(=O)[C@@H]1CN

{"conformer": "1", "shape": "C1-N2-C4-C5 44°; C8-C10-C11-N12 177°; C10-C11-N12-H24 76°", "relative_energy_kj_per_mol": 0.00}
{"conformer": "2", "shape": "C1-N2-C4-C5 -174°; C8-C10-C11-N12 -64°; C10-C11-N12-H24 158°", "relative_energy_kj_per_mol": 2.47}
{"conformer": "3", "shape": "C1-N2-C4-C5 46°; C8-C10-C11-N12 72°; C10-C11-N12-H24 177°", "relative_energy_kj_per_mol": 2.72}
{"conformer": "4", "shape": "C1-N2-C4-C5 44°; C8-C10-C11-N12 177°; C10-C11-N12-H24 59°", "relative_energy_kj_per_mol": 4.12}
{"conformer": "5", "shape": "C1-N2-C4-C5 39°; C8-C10-C11-N12 72°; C10-C11-N12-H24 -51°", "relative_energy_kj_per_mol": 11.24}

## CN(C)[C@@H]1C(=O)NC(=O)[C@H]1CN

{"conformer": "1", "shape": "C1-N2-C4-C5 -80°; C8-C10-C11-N12 55°; C10-C11-N12-H24 162°", "relative_energy_kj_per_mol": 0.00}
{"conformer": "2", "shape": "C1-N2-C4-C5 -78°; C8-C10-C11-N12 -71°; C10-C11-N12-H24 -177°", "relative_energy_kj_per_mol": 6.00}
{"conformer": "3", "shape": "C1-N2-C4-C5 47°; C8-C10-C11-N12 -67°; C10-C11-N12-H24 52°", "relative_energy_kj_per_mol": 7.42}
{"conformer": "4", "shape": "C1-N2-C4-C5 47°; C8-C10-C11-N12 54°; C10-C11-N12-H24 -61°", "relative_energy_kj_per_mol": 8.68}
{"conformer": "5", "shape": "C1-N2-C4-C5 -77°; C8-C10-C11-N12 -172°; C10-C11-N12-H24 74°", "relative_energy_kj_per_mol": 11.24}